Computed conformers of CCOCC=O (gas phase, atoms numbered as in the SMILES, hydrogens last, ±0.004 eV)

{"conformer": "1", "shape": "C1-C2-O3-C4 -180°; C2-O3-C4-C5 179°; O3-C4-C5-O6 178°", "energy_above_the_lowest_ev": 0.000}
{"conformer": "2", "shape": "C1-C2-O3-C4 179°; C2-O3-C4-C5 -74°; O3-C4-C5-O6 160°", "energy_above_the_lowest_ev": 0.020}
{"conformer": "3", "shape": "C1-C2-O3-C4 -178°; C2-O3-C4-C5 -74°; O3-C4-C5-O6 2°", "energy_above_the_lowest_ev": 0.025}
{"conformer": "4", "shape": "C1-C2-O3-C4 -180°; C2-O3-C4-C5 -180°; O3-C4-C5-O6 0°", "energy_above_the_lowest_ev": 0.079}